A relaxed molecule: computed positions (Å); atoms in no particular order

atom	x (Å)	y (Å)	z (Å)
H1	-0.639	-0.441	2.543
H2	-2.057	-0.723	-1.822
H3	-0.971	0.997	-0.106
C4	1.210	0.166	-1.864
C5	1.475	0.781	0.830
H6	0.789	-1.833	-1.202
H7	1.581	1.024	1.879
H8	-2.467	1.934	-0.318
C9	-2.030	0.937	-0.358
C10	-0.473	-1.444	2.154
C11	1.514	1.467	-1.481
H12	1.101	-0.079	-2.911
S13	-2.889	-0.056	0.898
H14	1.893	2.781	0.176
C15	1.035	-0.823	-0.901
C16	-2.204	0.366	-1.739
C17	0.907	-1.573	1.505
H18	-0.575	-2.153	2.973
C19	1.160	-0.527	0.456
O20	-2.490	1.038	-2.701
S21	-1.828	-1.786	0.978
C22	1.651	1.772	-0.130
H23	1.009	-2.568	1.069
H24	1.657	-1.492	2.296
H25	1.642	2.237	-2.229

SMILES: O=CCSSCCc1ccccc1